Computed enthalpies of isomers of C8H12 (gas phase, 298.15 K, ±0.18 kcal/mol)

isomer	ΔH relative to the lowest isomer listed (kcal/mol)
C=C(C)/C=C\C=C/C	5.8
C=C(C)/C=C\C=C\C	4.2
C=C(C)/C=C/C=C\C	1.1
C=C(C)/C=C/C=C/C	0.0